Conformers (computed, isolated molecules, atoms numbered as in the SMILES, hydrogens last, machine-learned potential, ±0.1 kcal/mol)

N[C@@]1(Br)N[C@](Cl)(Sc2cnc(CNC=O)s2)N[C@H]1[N+](=O)[O-]:

conformer: shape, energy above the lowest (kcal/mol)
- 1: H22-N1-C2-Br3 -69°; N4-C5-S7-C8 -74°; C5-S7-C8-C9 -110°; N10-C11-C12-N13 48°; C11-C12-N13-C14 60°; hydrogen bond N1-H···O21 2.26 Å, 0.00
- 2: H22-N1-C2-Br3 56°; N4-C5-S7-C8 -58°; C5-S7-C8-C9 -94°; N10-C11-C12-N13 84°; C11-C12-N13-C14 97°, 1.12
- 3: H22-N1-C2-Br3 178°; N4-C5-S7-C8 -175°; C5-S7-C8-C9 88°; N10-C11-C12-N13 -2°; C11-C12-N13-C14 -177°, 1.22
- 4: H22-N1-C2-Br3 -56°; N4-C5-S7-C8 -55°; C5-S7-C8-C9 98°; N10-C11-C12-N13 62°; C11-C12-N13-C14 108°, 1.85
- 5: H22-N1-C2-Br3 57°; N4-C5-S7-C8 180°; C5-S7-C8-C9 90°; N10-C11-C12-N13 -3°; C11-C12-N13-C14 -176°, 2.74

N[C@@]1(Br)Sc2ccccc2[C@H]1S:

- 1: H13-N1-C2-Br3 -62°; C10-C11-S12-H20 -163°, 0.00
- 2: H13-N1-C2-Br3 -67°; C10-C11-S12-H20 45°, 0.25
- 3: H13-N1-C2-Br3 -174°; C10-C11-S12-H20 -171°, 1.79
- 4: H13-N1-C2-Br3 -65°; C10-C11-S12-H20 -52°, 2.55
- 5: H13-N1-C2-Br3 51°; C10-C11-S12-H20 -167°, 3.17

N[C@@]1(C#C[C@@H](CO)Oc2nnn(CCO)n2)CC[C@@H](F)S1:

- 1: H22-N1-C2-C3 170°; C4-C5-C6-O7 58°; C5-C6-O7-H27 57°; C4-C5-O8-C9 56°; C5-O8-C9-N10 32°, 0.00
- 2: H22-N1-C2-C3 -47°; C4-C5-C6-O7 -177°; C5-C6-O7-H27 -63°; C4-C5-O8-C9 74°; C5-O8-C9-N10 3°; hydrogen bond O15-H···N16 2.15 Å, 0.23
- 3: H22-N1-C2-C3 -56°; C4-C5-C6-O7 -177°; C5-C6-O7-H27 -62°; C4-C5-O8-C9 73°; C5-O8-C9-N10 -177°; hydrogen bond O15-H···N11 2.19 Å, 1.03
- 4: H22-N1-C2-C3 49°; C4-C5-C6-O7 -180°; C5-C6-O7-H27 -62°; C4-C5-O8-C9 -35°; C5-O8-C9-N10 -58°, 1.12
- 5: H22-N1-C2-C3 170°; C4-C5-C6-O7 -175°; C5-C6-O7-H27 71°; C4-C5-O8-C9 70°; C5-O8-C9-N10 16°, 2.49